Proton affinities (calculated, gas phase, 298.15 K, from a machine-learned potential, ±0.02 eV)

O=C(Cc1ccco1)OO[N+](=O)[O-]

ion formed,atom,proton affinity (eV)
O=[N+]([O-])OOC(=[OH+])Cc1ccco1,O,8.194

O=C(Cc1cccs1)OO[N+](=O)[O-]

ion formed,atom,proton affinity (eV)
O=[N+]([O-])OOC(=[OH+])Cc1cccs1,O,8.157

O=C(Cc1ccncc1)OO[N+](=O)[O-]

ion formed,atom,proton affinity (eV)
O=C(Cc1cc[nH+]cc1)OO[N+](=O)[O-],N,9.584
O=[N+]([O-])OOC(=[OH+])Cc1ccncc1,O,7.936

C#CCC(=O)OP(=O)(O)O

ion formed,atom,proton affinity (eV)
C#CCC(=O)OP(O)(O)=[OH+],O,8.638
C#CCC(=[OH+])OP(=O)(O)O,O,8.434

C=CCCC(=O)OP(=O)(O)O

ion formed,atom,proton affinity (eV)
C=CCCC(=O)OP(O)(O)=[OH+],O,8.934
C=CCCC(=[OH+])OP(=O)(O)O,O,8.642

CC#CCC(=O)OP(=O)(O)O

ion formed,atom,proton affinity (eV)
CC#CCC(=O)OP(O)(O)=[OH+],O,8.729
CC#CCC(=[OH+])OP(=O)(O)O,O,8.550

CC(=O)CC(=O)OP(=O)(O)O

ion formed,atom,proton affinity (eV)
CC(=O)CC(=O)OP(O)(O)=[OH+],O,9.171
CC(=[OH+])CC(=O)OP(=O)(O)O,O,8.899
CC(=O)CC(=[OH+])OP(=O)(O)O,O,8.723

CC(=O)NCC(=O)OP(=O)(O)O

ion formed,atom,proton affinity (eV)
CC(=O)NCC(=O)OP(O)(O)=[OH+],O,9.290
CC(=[OH+])NCC(=O)OP(=O)(O)O,O,9.025

CC(=O)OP(=O)(O)O

ion formed,atom,proton affinity (eV)
CC(=O)OP(O)(O)=[OH+],O,8.744
CC(=[OH+])OP(=O)(O)O,O,8.533

CCC(=O)OP(=O)(O)O

ion formed,atom,proton affinity (eV)
CCC(=O)OP(O)(O)=[OH+],O,8.800
CCC(=[OH+])OP(=O)(O)O,O,8.565

CN(C)CC(=O)OP(=O)(O)O

ion formed,atom,proton affinity (eV)
C[NH+](C)CC(=O)OP(=O)(O)O,N,9.619

COC(=O)CC(=O)OP(=O)(O)O

ion formed,atom,proton affinity (eV)
COC(=O)CC(=O)OP(O)(O)=[OH+],O,9.104
COC(=[OH+])CC(=O)OP(=O)(O)O,O,8.700
COC(=O)CC(=[OH+])OP(=O)(O)O,O,8.674